# Vibrations (calculated, gas phase, harmonic)

## CC/C=N/OC(=O)CNC(C)=O, C7H12N2O3

Frequencies (harmonic, cm-1): 24, 39, 45, 59, 77, 90, 125, 154, 200, 222, 235, 279, 318, 394, 431, 469, 476, 552, 574, 638, 648, 669, 795, 858, 934, 957, 976, 1002, 1014, 1019, 1055, 1062, 1107, 1167, 1183, 1230, 1247, 1271, 1294, 1330, 1383, 1398, 1417, 1421, 1480, 1482, 1488, 1495, 1509, 1515, 1552, 1698, 1741, 1821, 3046, 3051, 3060, 3069, 3101, 3106, 3123, 3131, 3135, 3145, 3151, 3636
Zero-point energy: 122.0 kcal/mol
Entropy at 298.15 K (vibrations below 60 cm^-1 counted as 60): 502.5 J/(mol K)
Rotational constants (GHz): 1.785, 0.352, 0.301

## CC/C=N\OC(=O)COc1ccccc1, C11H13NO3

Frequencies (harmonic, cm-1): 33, 44, 49, 70, 80, 111, 140, 202, 236, 258, 276, 301, 320, 374, 419, 512, 521, 552, 583, 598, 624, 638, 676, 705, 766, 801, 804, 836, 892, 903, 909, 916, 964, 980, 998, 1014, 1033, 1041, 1048, 1097, 1105, 1114, 1170, 1172, 1199, 1234, 1284, 1298, 1301, 1333, 1337, 1361, 1362, 1389, 1414, 1486, 1494, 1496, 1504, 1513, 1535, 1638, 1652, 1697, 1835, 3045, 3063, 3066, 3113, 3126, 3128, 3138, 3165, 3185, 3192, 3204, 3208, 3214
Zero-point energy: 141.7 kcal/mol
Entropy at 298.15 K (vibrations below 60 cm^-1 counted as 60): 502.2 J/(mol K)
Rotational constants (GHz): 0.788, 0.520, 0.387

## CC/C=N/OC(=O)C[Si](C)(C)C, C8H17NO2Si

Frequencies (harmonic, cm-1): 20, 38, 50, 93, 108, 115, 147, 160, 165, 172, 180, 186, 216, 223, 236, 258, 282, 316, 403, 500, 526, 569, 647, 680, 688, 695, 706, 721, 733, 767, 803, 830, 863, 875, 879, 892, 927, 947, 993, 1053, 1099, 1118, 1139, 1165, 1268, 1289, 1292, 1295, 1300, 1356, 1395, 1423, 1444, 1454, 1458, 1460, 1468, 1470, 1476, 1479, 1502, 1510, 1696, 1808, 3027, 3028, 3028, 3031, 3054, 3062, 3075, 3108, 3110, 3112, 3113, 3116, 3119, 3122, 3132, 3134, 3154
Zero-point energy: 150.9 kcal/mol
Entropy at 298.15 K (vibrations below 60 cm^-1 counted as 60): 539.5 J/(mol K)
Rotational constants (GHz): 1.068, 0.508, 0.397

## CC/C=N/OC(=O)Cc1ccc(Cl)cc1, C11H12ClNO2

Frequencies (harmonic, cm-1): 16, 40, 42, 77, 90, 106, 137, 175, 229, 241, 258, 313, 318, 340, 387, 410, 416, 494, 507, 536, 604, 642, 679, 708, 757, 769, 820, 844, 854, 884, 923, 949, 954, 972, 987, 994, 1037, 1052, 1119, 1120, 1122, 1129, 1166, 1199, 1223, 1284, 1295, 1306, 1324, 1351, 1360, 1398, 1424, 1441, 1473, 1478, 1503, 1513, 1532, 1623, 1647, 1697, 1820, 3034, 3052, 3065, 3082, 3126, 3132, 3134, 3147, 3179, 3186, 3210, 3212
Zero-point energy: 132.5 kcal/mol
Entropy at 298.15 K (vibrations below 60 cm^-1 counted as 60): 513.7 J/(mol K)
Rotational constants (GHz): 0.700, 0.321, 0.245

## CC/C=N/OC(=O)Cc1ccncc1, C10H12N2O2

Frequencies (harmonic, cm-1): 17, 42, 49, 89, 101, 115, 170, 203, 241, 279, 299, 318, 385, 397, 474, 502, 527, 543, 654, 680, 725, 755, 768, 808, 860, 886, 891, 922, 949, 960, 983, 993, 1005, 1009, 1052, 1094, 1107, 1121, 1128, 1163, 1230, 1244, 1256, 1294, 1295, 1330, 1358, 1377, 1398, 1424, 1447, 1472, 1478, 1503, 1513, 1532, 1612, 1647, 1697, 1822, 3034, 3053, 3066, 3084, 3128, 3132, 3135, 3150, 3169, 3174, 3191, 3195
Zero-point energy: 131.1 kcal/mol
Entropy at 298.15 K (vibrations below 60 cm^-1 counted as 60): 485.2 J/(mol K)
Rotational constants (GHz): 0.809, 0.563, 0.378